# Enthalpies of isomers (calculated, isolated molecules, 298.15 K)

## C9H12O4 (±2 kJ/mol)

isomer,relative enthalpy (kJ/mol)
C=C(CO/C=C\[C@H]1CO1)OC(C)=O,172.6
C=C[C@H](OC/C=C/C=O)OC(C)=O,61.9
C=C(CO/C=C/C(C)=O)C(=O)OC,45.7
C=C(CO/C=C/CC(C)=O)C(=O)O,16.5
C=C(CO/C=C/C(C)=O)CC(=O)O,0.0

## C6H7F3N2O3 (±3 kJ/mol)

isomer,relative enthalpy (kJ/mol)
C[C@H](OCOc1cnon1)C(F)(F)F,179.0
O=C1C[C@H](C(F)(F)F)CCN1[N+](=O)[O-],176.1
O=C1C[C@H]([N+](=O)[O-])CCN1C(F)(F)F,109.8
OCC[C@H](OC(F)(F)F)c1nnco1,0.0

## C8H11NO (±0.8 kJ/mol)

isomer,relative enthalpy (kJ/mol)
N#CC[C@H]1CCC=C[C@H]1O,0.9
N#CC[C@H]1CCC=C[C@@H]1O,0.0